## Enthalpies of isomers, computed (isolated molecules, 298.15 K)

### C9H16OSi (±0.009 eV)

isomer: relative enthalpy (eV)
C=C(/C=C\[C@H]1CO1)[Si](C)(C)C: 0.110
C=C(/C=C/[C@H]1CO1)[Si](C)(C)C: 0.000

### C8H9Br (±0.008 eV)

C=C[C@@H]1C=C[C@@H](Br)C=C1: 0.004
C=C[C@@H]1C=C[C@H](Br)C=C1: 0.000

### C14H17NO3 (±0.03 eV)

CC(=O)[C@H]1[C@H](C)[C@@H](O)[C@@H]1C(=O)Nc1ccccc1: 1.271
COC(=O)N1CC[C@H](Cc2ccccc2)CC1=O: 0.611
COC(=O)[C@H]1CCN(Cc2ccccc2)C(=O)C1: 0.653
CC(=O)O[C@H]1CCN(Cc2ccccc2)C(=O)C1: 0.401
O=C(O)[C@]1(Cc2ccccn2)COC[C@H]2CC[C@H]21: 1.779
C[C@]1(C=O)CCC[C@@H]1C(=O)Nc1cccc(O)c1: 0.782
O=C(O)C[C@H]1CCC[C@@H]1NC(=O)c1ccccc1: 0.000
NC(=O)[C@H]1CC[C@@]2(Oc3ccccc3)OCC[C@@H]12: 0.908

### C5H7Cl (±0.013 eV)

C=CC(=C)CCl: 0.618
CC#C[C@H](C)Cl: 1.102
ClC1=CCCC1: 0.000
CCC=C=CCl: 1.270
C#CC[C@H](C)Cl: 1.118

### C8H15OP (±0.009 eV)

C=C[C@H](C)O/C=C/P(C)C: 0.000
C=C[C@H](C)O/C=C\P(C)C: 0.085

### C9H12O2 (±0.009 eV)

C=C/C=C(/CC(C)=O)C(C)=O: 0.157
C=C/C=C(\CC(C)=O)C(C)=O: 0.000